Dissociation curves, computed (isolated molecules, molecules kept rigid in the shapes that they have in contact, zero with the same shapes far apart, machine-learned potential, ±0.004 eV):

FC(F)F and CS(C)(=O)=O, C···O

distance (Å): energy (eV)
- 2.60: -0.111
- 2.80: -0.229
- 3.00: -0.255
- 3.20: -0.241
- 3.40: -0.212
- 3.70: -0.165
- 4.00: -0.125
- 4.50: -0.080
- 5.00: -0.052
- 6.00: -0.025
- 7.00: -0.013
- 9.00: -0.005

CP(C)CF and FC(F)F, F···C

- 2.72: -0.049
- 2.92: -0.135
- 3.12: -0.153
- 3.32: -0.143
- 3.52: -0.125
- 3.82: -0.095
- 4.12: -0.071
- 4.62: -0.044
- 5.12: -0.028
- 6.12: -0.013
- 7.12: -0.007
- 9.12: -0.002

CCO[SiH2]CCl and CC(N)=O, Si···O

- 2.84: -0.217
- 3.04: -0.363
- 3.24: -0.397
- 3.44: -0.376
- 3.64: -0.333
- 3.94: -0.260
- 4.24: -0.196
- 4.74: -0.121
- 5.24: -0.076
- 6.24: -0.033
- 7.24: -0.016
- 9.24: -0.006

CC(C)(C)CBr and C#N, Br···C

- 3.12: -0.099
- 3.32: -0.155
- 3.52: -0.168
- 3.72: -0.160
- 3.92: -0.143
- 4.22: -0.116
- 4.52: -0.091
- 5.02: -0.061
- 5.52: -0.041
- 6.52: -0.020
- 7.52: -0.011
- 9.52: -0.004